## Computed conformers (gas phase, atoms numbered as in the SMILES, hydrogens last, from a machine-learned potential, ±0.004 eV)

### OCCONc1nn[nH]c1CO

| conformer | shape | energy above the lowest (eV) |
| --- | --- | --- |
| 1 | H13-O1-C2-C3 -176°; O1-C2-C3-O4 70°; C2-C3-O4-N5 -168°; C3-O4-N5-C6 140°; O4-N5-C6-N7 117°; hydrogen bond O12-H···O1 1.94 Å | 0.000 |
| 2 | H13-O1-C2-C3 -33°; O1-C2-C3-O4 72°; C2-C3-O4-N5 -71°; C3-O4-N5-C6 152°; O4-N5-C6-N7 122°; hydrogen bond O12-H···O4 2.20 Å | 0.021 |
| 3 | H13-O1-C2-C3 81°; O1-C2-C3-O4 -60°; C2-C3-O4-N5 -65°; C3-O4-N5-C6 124°; O4-N5-C6-N7 -58°; hydrogen bond O1-H···N7 2.03 Å | 0.040 |
| 4 | H13-O1-C2-C3 80°; O1-C2-C3-O4 -60°; C2-C3-O4-N5 -65°; C3-O4-N5-C6 124°; O4-N5-C6-N7 -56°; hydrogen bond O1-H···N7 2.02 Å | 0.063 |
| 5 | H13-O1-C2-C3 -174°; O1-C2-C3-O4 68°; C2-C3-O4-N5 172°; C3-O4-N5-C6 -140°; O4-N5-C6-N7 -143°; hydrogen bond O12-H···O4 2.15 Å | 0.138 |

### OCCOc1ccc(F)c(/C=N/O)c1

| conformer | shape | energy above the lowest (eV) |
| --- | --- | --- |
| 1 | H15-O1-C2-C3 56°; O1-C2-C3-O4 -63°; C2-C3-O4-C5 179°; C3-O4-C5-C6 179°; C8-C10-C11-N12 179° | 0.000 |
| 2 | H15-O1-C2-C3 56°; O1-C2-C3-O4 -63°; C2-C3-O4-C5 177°; C3-O4-C5-C6 2°; C8-C10-C11-N12 178° | 0.030 |
| 3 | H15-O1-C2-C3 54°; O1-C2-C3-O4 -61°; C2-C3-O4-C5 -83°; C3-O4-C5-C6 -178°; C8-C10-C11-N12 -179° | 0.063 |

### OCCOc1ccc(F)c(/C=N\O)c1

| conformer | shape | energy above the lowest (eV) |
| --- | --- | --- |
| 1 | H15-O1-C2-C3 -54°; O1-C2-C3-O4 62°; C2-C3-O4-C5 -176°; C3-O4-C5-C6 177°; C8-C10-C11-N12 -180° | 0.000 |
| 2 | H15-O1-C2-C3 -55°; O1-C2-C3-O4 62°; C2-C3-O4-C5 -175°; C3-O4-C5-C6 -4°; C8-C10-C11-N12 -179° | 0.025 |
| 3 | H15-O1-C2-C3 -54°; O1-C2-C3-O4 60°; C2-C3-O4-C5 83°; C3-O4-C5-C6 178°; C8-C10-C11-N12 173° | 0.061 |
| 4 | H15-O1-C2-C3 179°; O1-C2-C3-O4 179°; C2-C3-O4-C5 -178°; C3-O4-C5-C6 178°; C8-C10-C11-N12 180° | 0.092 |

### OCCOc1cncc(OC(F)(F)F)c1C(F)(F)F

| conformer | shape | energy above the lowest (eV) |
| --- | --- | --- |
| 1 | H20-O1-C2-C3 -61°; O1-C2-C3-O4 63°; C2-C3-O4-C5 -172°; C3-O4-C5-C6 -8°; C8-C9-O10-C11 -85° | 0.000 |
| 2 | H20-O1-C2-C3 60°; O1-C2-C3-O4 -62°; C2-C3-O4-C5 176°; C3-O4-C5-C6 6°; C8-C9-O10-C11 -15° | 0.066 |
| 3 | H20-O1-C2-C3 -61°; O1-C2-C3-O4 62°; C2-C3-O4-C5 -176°; C3-O4-C5-C6 -7°; C8-C9-O10-C11 -11° | 0.066 |
| 4 | H20-O1-C2-C3 -55°; O1-C2-C3-O4 61°; C2-C3-O4-C5 74°; C3-O4-C5-C6 20°; C8-C9-O10-C11 -34° | 0.131 |
| 5 | H20-O1-C2-C3 -179°; O1-C2-C3-O4 -180°; C2-C3-O4-C5 -179°; C3-O4-C5-C6 -2°; C8-C9-O10-C11 12° | 0.154 |

### OCCOc1nn[nH]c1NO

| conformer | shape | energy above the lowest (eV) |
| --- | --- | --- |
| 1 | H12-O1-C2-C3 50°; O1-C2-C3-O4 -94°; C2-C3-O4-C5 78°; C3-O4-C5-N6 -27°; N8-C9-N10-O11 79°; hydrogen bond O1-H···N6 1.93 Å | 0.000 |
| 2 | H12-O1-C2-C3 -54°; O1-C2-C3-O4 64°; C2-C3-O4-C5 -179°; C3-O4-C5-N6 -3°; N8-C9-N10-O11 96° | 0.036 |
| 3 | H12-O1-C2-C3 -57°; O1-C2-C3-O4 64°; C2-C3-O4-C5 -179°; C3-O4-C5-N6 -2°; N8-C9-N10-O11 -91° | 0.045 |
| 4 | H12-O1-C2-C3 -55°; O1-C2-C3-O4 61°; C2-C3-O4-C5 83°; C3-O4-C5-N6 -2°; N8-C9-N10-O11 85° | 0.059 |
| 5 | H12-O1-C2-C3 -166°; O1-C2-C3-O4 67°; C2-C3-O4-C5 74°; C3-O4-C5-N6 13°; N8-C9-N10-O11 -77° | 0.113 |

### OCCOc1nsc2ccc(Oc3cc4ccccc4o3)cc12

| conformer | shape | energy above the lowest (eV) |
| --- | --- | --- |
| 1 | H24-O1-C2-C3 50°; O1-C2-C3-O4 -99°; C2-C3-O4-C5 71°; C3-O4-C5-N6 -7°; C10-C11-O12-C13 66°; hydrogen bond O1-H···N6 1.97 Å | 0.000 |
| 2 | H24-O1-C2-C3 57°; O1-C2-C3-O4 -63°; C2-C3-O4-C5 179°; C3-O4-C5-N6 3°; C10-C11-O12-C13 68° | 0.002 |
| 3 | H24-O1-C2-C3 -58°; O1-C2-C3-O4 64°; C2-C3-O4-C5 -175°; C3-O4-C5-N6 -2°; C10-C11-O12-C13 -67° | 0.002 |
| 4 | H24-O1-C2-C3 -58°; O1-C2-C3-O4 65°; C2-C3-O4-C5 -176°; C3-O4-C5-N6 -1°; C10-C11-O12-C13 112° | 0.008 |
| 5 | H24-O1-C2-C3 -59°; O1-C2-C3-O4 63°; C2-C3-O4-C5 83°; C3-O4-C5-N6 1°; C10-C11-O12-C13 -98° | 0.027 |